Bond lengths and angles of COC(=O)/C=C/[C@@H](C=O)CCO (calculated, isolated molecules, atoms numbered as in the SMILES, hydrogens last)

| bond | length (Å) |
| --- | --- |
| C1-O2 | 1.432 |
| O2-C3 | 1.343 |
| C3=O4 | 1.206 |
| C3-C5 | 1.480 |
| C5=C6 | 1.334 |
| C6-C7 | 1.500 |
| C7-C8 | 1.521 |
| C8=O9 | 1.206 |
| C7-C10 | 1.526 |
| C10-C11 | 1.520 |
| C11-O12 | 1.416 |
| C1-H13 | 1.083 |
| C1-H14 | 1.087 |
| C1-H15 | 1.087 |
| C5-H16 | 1.081 |
| C6-H17 | 1.085 |
| C7-H18 | 1.094 |
| C8-H19 | 1.103 |
| C10-H20 | 1.091 |
| C10-H21 | 1.091 |
| C11-H22 | 1.090 |
| C11-H23 | 1.093 |
| O12-H24 | 0.961 |

| angle | value (degrees) |
| --- | --- |
| C1-O2-C3 | 114.3 |
| O2-C3-O4 | 123.7 |
| O2-C3-C5 | 110.7 |
| O4-C3-C5 | 125.6 |
| C3-C5-C6 | 120.3 |
| C5-C6-C7 | 124.5 |
| C6-C7-C8 | 106.4 |
| C6-C7-C10 | 111.9 |
| C8-C7-C10 | 112.3 |
| C7-C8-O9 | 124.7 |
| C7-C10-C11 | 112.4 |
| C10-C11-O12 | 113.2 |